**Calculated acidities of CC(C)c1cccc(C(=O)NCC(N)=O)c1 (gas phase, 298.15 K, ±0.6 kcal/mol)**

| ion formed | atom | deprotonation enthalpy (kcal/mol) |
| --- | --- | --- |
| CC(C)c1cccc(C(=O)[N-]CC(N)=O)c1 | N | 341.4 |
| CC(C)c1cccc(C(=O)NCC([NH-])=O)c1 | N | 347.5 |
| CC(C)c1cccc(C(=O)N[CH-]C(N)=O)c1 | C | 359.5 |